## Computed bond dissociation enthalpies (isolated molecules, 298.15 K, some bonds left out, ±0.4 kcal/mol)

### FN1CCN=N1

bond	radicals formed	bond dissociation enthalpy (kcal/mol)
F-N	fluorine atom, [F] + C1CN=N[N]1	61.1
C-H	FN1C[CH]N=N1 + hydrogen atom, [H]	85.7

### N#CC1CN=NN1

bond	radicals formed	bond dissociation enthalpy (kcal/mol)
C-H	N#C[C]1CN=NN1 + hydrogen atom, [H]	82.4
C-H	N#CC1[CH]N=NN1 + hydrogen atom, [H]	85.7
N-H	N#CC1CN=N[N]1 + hydrogen atom, [H]	95.6
C-C	[C]#N + [CH]1CN=NN1	107.2